# Bond strengths (calculated, isolated molecules, 298.15 K, some bonds left out, machine-learned potential, ±0.6 kcal/mol)

## C=CCOC(=O)C(O)c1ccccc1

bond	radicals formed	bond dissociation enthalpy (kcal/mol)
C-H	C=CCOC(=O)[C](O)c1ccccc1 + [H] (hydrogen atom)	76.3
C-C	C=CCO[C]=O + O[CH]c1ccccc1	78.1
C-O	C=CCOC(=O)[CH]c1ccccc1 + [OH] (hydroxyl radical)	79.8
C-H	C=C[CH]OC(=O)C(O)c1ccccc1 + [H] (hydrogen atom)	83.8
C-C	C=CCOC(=O)[CH]O + [c]1ccccc1 (phenyl radical)	87.7
C-C	[CH]=C (vinyl radical) + [CH2]OC(=O)C(O)c1ccccc1	100.3
C-O	C=CC[O] + O=[C]C(O)c1ccccc1	102.2
C-H	C=[C]COC(=O)C(O)c1ccccc1 + [H] (hydrogen atom)	109.7
O-H	C=CCOC(=O)C([O])c1ccccc1 + [H] (hydrogen atom)	110.5
C-H	[CH]=CCOC(=O)C(O)c1ccccc1 + [H] (hydrogen atom)	111.4
C-H	C=CCOC(=O)C(O)c1c[c]ccc1 + [H] (hydrogen atom)	112.5
C-H	C=CCOC(=O)C(O)c1[c]cccc1 + [H] (hydrogen atom)	112.7
C-H	C=CCOC(=O)C(O)c1cc[c]cc1 + [H] (hydrogen atom)	112.9

## CC1CCC(C(=O)O)C(C(C)(C)C)C1

bond	radicals formed	bond dissociation enthalpy (kcal/mol)
C-C	CC1C[CH]C(C(=O)O)CC1 + C[C](C)C (tert-butyl radical)	81.4
C-C	C[C](C)C1CC(C)CCC1C(=O)O + [CH3] (methyl radical)	82.6
C-C	CC1CC[CH]C(C(C)(C)C)C1 + O=[C]O	89.0
C-C	[CH3] (methyl radical) + CC(C)(C)C1C[CH]CCC1C(=O)O	89.5
C-H	CC1CC[C](C(=O)O)C(C(C)(C)C)C1 + [H] (hydrogen atom)	90.6
C-H	CC1CCC(C(=O)O)[C](C(C)(C)C)C1 + [H] (hydrogen atom)	95.1
C-H	C[C]1CCC(C(=O)O)C(C(C)(C)C)C1 + [H] (hydrogen atom)	97.4
C-H	CC1[CH]C(C(C)(C)C)C(C(=O)O)CC1 + [H] (hydrogen atom)	97.8
C-H	CC1C[CH]C(C(=O)O)C(C(C)(C)C)C1 + [H] (hydrogen atom)	98.8
C-H	CC1[CH]CC(C(=O)O)C(C(C)(C)C)C1 + [H] (hydrogen atom)	99.6
C-H	[CH2]C(C)(C)C1CC(C)CCC1C(=O)O + [H] (hydrogen atom)	100.3
C-H	[CH2]C1CCC(C(=O)O)C(C(C)(C)C)C1 + [H] (hydrogen atom)	101.8
O-H	CC1CCC(C([O])=O)C(C(C)(C)C)C1 + [H] (hydrogen atom)	108.2
C-O	CC1CCC([C]=O)C(C(C)(C)C)C1 + [OH] (hydroxyl radical)	108.6